Computed vibrations of CC(=O)N1CCNCC1, C6H12N2O (gas phase, harmonic)

Vibrational wavenumbers, cm⁻¹: 28, 104, 188, 214, 269, 312, 365, 420, 457, 479, 551, 592, 608, 729, 805, 863, 894, 930, 982, 1016, 1055, 1078, 1081, 1096, 1150, 1180, 1207, 1230, 1277, 1313, 1322, 1356, 1376, 1392, 1406, 1432, 1476, 1486, 1488, 1492, 1499, 1501, 1508, 1511, 1721, 2952, 2962, 3019, 3027, 3052, 3091, 3095, 3123, 3151, 3151, 3172, 3543
Zero-point energy: 489.1 kJ/mol
Entropy at 298.15 K (vibrations below 60 cm^-1 counted as 60): 381.3 J/(mol K)
Rotational constants (GHz): 3.119, 1.227, 0.951